**Conformers, calculated (isolated molecules, atoms numbered as in the SMILES, hydrogens last, ±0.1 kcal/mol)**

CSCOc1nnnc(C)c1S

conformer: shape | ΔE (kcal/mol)
- 1: C1-S2-C3-O4 71°; S2-C3-O4-C5 77°; C3-O4-C5-N6 10°; C9-C11-S12-H21 179° | 0.00
- 2: C1-S2-C3-O4 -94°; S2-C3-O4-C5 86°; C3-O4-C5-N6 4°; C9-C11-S12-H21 -178° | 0.18
- 3: C1-S2-C3-O4 73°; S2-C3-O4-C5 -177°; C3-O4-C5-N6 -1°; C9-C11-S12-H21 -177° | 0.35

CC(=O)O[C@@H]1C[C@@H](C#N)C(=O)O1

- 1: C1-C2-O4-C5 -176°; C2-O4-C5-C6 -162° | 0.00
- 2: C1-C2-O4-C5 -177°; C2-O4-C5-C6 -85° | 0.48
- 3: C1-C2-O4-C5 176°; C2-O4-C5-C6 58° | 0.50
- 4: C1-C2-O4-C5 -177°; C2-O4-C5-C6 -162° | 2.03
- 5: C1-C2-O4-C5 -177°; C2-O4-C5-C6 -79° | 2.93

CC(=O)O[C@@H]1C[C@H](C#N)C(=O)O1

- 1: C1-C2-O4-C5 179°; C2-O4-C5-C6 -80° | 0.00
- 2: C1-C2-O4-C5 -175°; C2-O4-C5-C6 -163° | 0.06
- 3: C1-C2-O4-C5 -176°; C2-O4-C5-C6 -162° | 1.18
- 4: C1-C2-O4-C5 176°; C2-O4-C5-C6 59° | 1.77
- 5: C1-C2-O4-C5 -177°; C2-O4-C5-C6 -80° | 2.01